## Calculated tautomers (isolated molecules, 298.15 K, ±1.7 to 4 kJ/mol)

| tautomer A | tautomer B | ΔH (A to B) (kJ/mol) | ΔG (A to B) (kJ/mol) |
| --- | --- | --- | --- |
| N=C(O)C1(C(O)=Nc2cccc3ccccc23)CCCCC1 | NC(=O)C1(C(=O)Nc2cccc3ccccc23)CCCCC1 | -107.9 | -109.7 |
| N=C(O)C1(C(=O)Nc2cccc3ccccc23)CCCCC1 | NC(=O)C1(C(=O)Nc2cccc3ccccc23)CCCCC1 | -59.2 | -61.2 |
| NC(=O)C1(C(O)=Nc2cccc3ccccc23)CCCCC1 | NC(=O)C1(C(=O)Nc2cccc3ccccc23)CCCCC1 | -52.5 | -51.4 |
| N=C(O)C1(CC2CCCS2)CCCCC1 | NC(=O)C1(CC2CCCS2)CCCCC1 | -59.1 | -60.0 |
| N=C(O)C1(Cl)CCCC(NS(=O)(=O)c2ncccn2)CC1CO | NC(=O)C1(Cl)CCCC(NS(=O)(=O)c2ncccn2)CC1CO | -80.8 | -80.4 |
| N=C(O)C1(Cl)CCCN1 | NC(=O)C1(Cl)CCCN1 | -54.2 | -54.8 |
| N=C(O)C1(Cl)CCCc2c(C(=O)O)cccc21 | NC(=O)C1(Cl)CCCc2c(C(=O)O)cccc21 | -50.5 | -52.0 |